# Electron affinities of radicals (calculated, gas phase, 298.15 K, machine-learned potential, ±2 kJ/mol)

radical: anion, electron affinity (kJ/mol)
[NH]Cc1cc(CO)no1: [NH-]Cc1cc(CO)no1, 142
NCc1cc(C[O])no1: NCc1cc(C[O-])no1, 227